# Calculated geometry (gas phase, Å, at the energy minimum)

20
C8H8O4
O -2.097 1.605 -0.842
C 2.007 -1.026 -1.214
H -1.164 2.780 1.902
H -2.068 3.691 0.662
O 0.149 -1.853 1.724
H 5.352 -1.143 -2.766
C 4.391 -1.112 -2.316
O -0.526 -0.909 -0.217
H 1.221 -0.548 -1.783
H 2.490 -2.007 0.603
C 3.302 -1.081 -1.798
C 0.397 -1.460 0.614
C -2.009 1.594 0.354
C -2.039 2.786 1.257
C 1.734 -1.529 -0.001
H -2.489 -0.690 -0.515
H -2.042 -1.540 1.024
O -1.876 0.452 1.084
C -1.815 -0.739 0.331
H -2.919 2.730 1.895
SMILES: C#C/C=C/C(=O)OCOC(C)=O

22
C8H11O2P
H 0.123 -0.211 1.849
H 2.123 -1.425 -0.456
C 1.170 -0.114 2.133
O 0.601 -1.908 -2.485
H 1.209 2.830 1.237
H 1.509 2.603 -0.483
H 1.574 -1.099 2.364
C -2.566 -0.877 -1.089
H 2.101 -0.034 -1.529
H -1.919 -2.075 -2.674
C 1.695 -0.433 -0.600
C -1.616 -1.445 -1.851
P 2.170 0.655 0.801
H -2.358 1.355 1.838
C -2.398 0.711 0.994
C -2.403 -0.021 0.034
C -0.147 -1.334 -1.730
C 1.131 2.117 0.417
O 0.261 -0.550 -0.723
H 1.249 0.497 3.032
H -3.596 -1.088 -1.350
H 0.087 1.846 0.269
SMILES: C#C/C=C\C(=O)OCP(C)C

18
C7H8O2S
C -2.852 0.211 -2.109
H -2.822 0.986 -2.872
O -0.170 0.918 -0.528
C 3.015 -1.827 1.690
C 3.942 -2.600 1.713
H 1.719 -0.677 -0.401
H -2.007 -0.462 -2.222
O -0.241 0.926 1.729
C 1.371 -0.415 0.586
H -1.254 2.472 0.314
S -2.863 0.941 -0.460
C 0.244 0.533 0.699
H -3.774 -0.354 -2.212
H -1.218 2.350 -1.472
C 1.926 -0.915 1.699
C -1.298 1.801 -0.539
H 4.757 -3.279 1.727
H 1.527 -0.608 2.658
SMILES: C#C/C=C/C(=O)OCSC

24
C12H9ClO2
C 1.337 1.897 -1.781
H 0.261 0.766 3.184
H 2.607 2.095 -3.417
C -0.151 -2.528 2.589
H -1.223 2.031 1.669
C 0.124 1.352 -1.140
C -1.072 1.287 0.892
Cl 0.231 -4.069 3.278
C -0.864 -2.470 1.400
C -0.766 -0.055 1.487
C -1.167 -1.229 0.852
H -1.706 -1.169 -0.083
O 0.048 1.791 0.133
O -0.690 0.628 -1.655
C 1.693 1.645 -3.051
H 0.810 -1.442 4.167
H -1.173 -3.383 0.913
H 0.001 -0.420 -5.593
C -0.053 -0.140 2.682
H 1.960 2.530 -1.168
C 0.482 0.174 -4.856
C 0.261 -1.372 3.240
C 0.994 0.836 -3.986
H -1.945 1.243 0.246
SMILES: C#C/C=C\C(=O)OCc1ccc(Cl)cc1

24
C12H9FO2
C 3.762 -3.704 -2.875
H 3.069 -2.160 -0.076
C -0.426 1.587 1.517
C -1.254 3.556 0.461
C 1.175 -2.207 -0.950
C -2.290 1.464 0.002
O 1.148 -1.143 1.187
C -1.467 -0.657 1.053
F -1.186 4.882 0.266
H 0.279 1.095 2.172
C 3.164 -3.135 -1.994
H 0.539 -2.486 -1.776
H -2.914 3.344 -0.867
H -2.490 -1.011 0.964
C -1.394 0.828 0.861
C -0.350 2.961 1.322
H -1.052 -0.953 2.013
C 2.489 -2.468 -0.937
C -2.227 2.835 -0.207
H 0.391 3.566 1.822
C 0.559 -1.514 0.200
H 4.280 -4.205 -3.655
H -3.045 0.881 -0.509
O -0.761 -1.358 0.004
SMILES: C#C/C=C/C(=O)OCc1ccc(F)cc1

22
C9H10O3
C -2.132 -0.237 2.723
C -0.418 -0.266 -0.730
C -0.276 -1.469 4.185
C 1.637 0.717 -2.886
C 1.067 -0.643 -2.505
H -2.337 0.748 3.150
H 0.863 2.080 -1.449
H 0.459 -1.958 4.775
C -1.770 -0.069 1.278
C -0.644 -0.498 0.710
H 0.182 -0.822 -3.110
H 1.818 -1.397 -2.722
O -1.164 0.312 -1.482
H -2.496 0.442 0.656
O 1.924 0.903 -4.045
C 1.836 1.748 -1.814
H 0.123 -1.017 1.266
C -1.119 -0.912 3.529
H 2.375 1.322 -0.969
O 0.766 -0.786 -1.117
H 2.379 2.590 -2.229
H -3.073 -0.789 2.787
SMILES: C#CC/C=C/C(=O)OCC(C)=O